Reaction energies, computed (isolated molecules, 298.15 K, ±1.8 to 4 kJ/mol):

| reaction | type | reaction enthalpy (kJ/mol) | Gibbs energy of reaction (kJ/mol) |
| --- | --- | --- | --- |
| COCC(=O)N=Cc1cccs1 + O[N+](=O)[O-] ⇌ COCC(=O)N=Cc1ccc([N+](=O)[O-])s1 + O | nitration of the aromatic ring with nitric acid | -98 | -93 |
| COCC(=O)N=Cc1cccs1 + O[N+](=O)[O-] ⇌ COCC(=O)N=Cc1sccc1[N+](=O)[O-] + O | nitration of the aromatic ring with nitric acid | -104 | -98 |
| COCC(=O)N=Cc1cccs1 + C ⇌ CC(=O)N=Cc1cccs1 + COC | exchange of groups with methane | 11 | 2 |
| COCC(=O)N=Cc1cccs1 + ClCl ⇌ O=C(COCCl)N=Cc1cccs1 + Cl | chlorination of a saturated carbon | -132 | -129 |
| COCC(=O)N=Cc1cccs1 + C ⇌ C=NC(=O)COC + Cc1cccs1 | exchange of groups with methane | 54 | 41 |
| COCC(=O)N=Cc1cccs1 + ClCl ⇌ COC(Cl)C(=O)N=Cc1cccs1 + Cl | chlorination of a saturated carbon | -125 | -122 |
| COCC(=O)N=Cc1cccs1 + [H][H] ⇌ COCC(=O)NCc1cccs1 | hydrogenation of the C=N bond | -130 | -94 |
| COCC(=O)N=Cc1cccs1 + ClCl ⇌ COCC(=O)N=Cc1sccc1Cl + Cl | chlorination of the aromatic ring | -114 | -111 |
| FC(Cl)C1CO1 + ClCl ⇌ FC(Cl)C1(Cl)CO1 + Cl | chlorination of a saturated carbon | -118 | -114 |
| FC(Cl)C1CO1 + ClCl ⇌ FC(Cl)(Cl)C1CO1 + Cl | chlorination of a saturated carbon | -109 | -105 |
| FC(Cl)C1CO1 + C ⇌ CC1CO1 + FCCl | exchange of groups with methane | 21 | 13 |
| FC(Cl)C1CO1 + O ⇌ OC(F)C1CO1 + Cl | exchange of chlorine for hydroxyl | -22 | -17 |
| FC(Cl)C1CO1 ⇌ FC=C1CO1 + Cl | loss of hydrogen chloride | 115 | 70 |
| FC(Cl)C1CO1 + O ⇌ OCC(O)C(F)Cl | opening of the epoxide with water | -99 | -53 |
| COC(=O)C1CC([N+](=O)[O-])OC1=O + O ⇌ CO + O=C(O)C1CC([N+](=O)[O-])OC1=O | hydrolysis of the C(=O)-O bond | 25 | 20 |
| COC(=O)C1CC([N+](=O)[O-])OC1=O + 3 [H][H] ⇌ COC(=O)C1CC(N)OC1=O + 2 O | reduction of the nitro group with hydrogen | -473 | -457 |
| COC(=O)C1CC([N+](=O)[O-])OC1=O + ClCl ⇌ O=C(OCCl)C1CC([N+](=O)[O-])OC1=O + Cl | chlorination of a saturated carbon | -114 | -110 |
| COC(=O)C1CC([N+](=O)[O-])OC1=O + C ⇌ CC1CC([N+](=O)[O-])OC1=O + COC=O | exchange of groups with methane | 24 | 16 |
| COC(=O)C1CC([N+](=O)[O-])OC1=O + ClCl ⇌ COC(=O)C1C(=O)OC([N+](=O)[O-])C1Cl + Cl | chlorination of a saturated carbon | -101 | -96 |
| N=C(N)CCCl + C ⇌ CC(=N)N + CCCl | exchange of groups with methane | 7 | -1 |
| N=C(N)CCCl + ClCl ⇌ N=C(N)C(Cl)CCl + Cl | chlorination of a saturated carbon | -116 | -111 |
| N=C(N)CCCl + [H][H] ⇌ NC(N)CCCl | hydrogenation of the C=N bond | -56 | -18 |
| N=C(N)CCCl + O ⇌ N=C(N)CCO + Cl | exchange of chlorine for hydroxyl | 11 | 17 |
| N=C(N)CCCl + ClCl ⇌ N=C(N)CC(Cl)Cl + Cl | chlorination of a saturated carbon | -112 | -108 |
| N=C(N)CCCl ⇌ C=CC(=N)N + Cl | loss of hydrogen chloride | 57 | 15 |
| N=C(N)CCCl + C ⇌ CCCCl + N=CN | exchange of groups with methane | 26 | 20 |
| C=CCC(CO)CO ⇌ C=CCC(=C)CO + O | loss of water | 37 | -14 |
| C=CCC(CO)CO ⇌ C=CCC(C=O)CO + [H][H] | loss of hydrogen from the alcohol | 71 | 33 |
| C=CCC(CO)CO + C ⇌ C=CCCCO + CCO | exchange of groups with methane | 23 | 11 |
| C=CCC(CO)CO + C ⇌ C=CCC(C)CO + CO | exchange of groups with methane | 28 | 18 |
| C=CCC(CO)CO + ClCl ⇌ C=CCC(CO)C(O)Cl + Cl | chlorination of a saturated carbon | -145 | -143 |
| C=CCC(CO)CO + BrBr ⇌ OCC(CO)CC(Br)CBr | addition of bromine to the C=C bond | -119 | -74 |
| C=CCC(CO)CO + Cl ⇌ CC(Cl)CC(CO)CO | addition of hydrogen chloride to the C=C bond | -70 | -22 |
| C=CCC(CO)CO + C=CC=C ⇌ OCC(CO)CC1CC=CCC1 | Diels-Alder reaction with 1,3-butadiene | -162 | -100 |
| Cc1cccc(C(=O)NCC(F)(F)F)c1 + O[N+](=O)[O-] ⇌ Cc1cccc(C(=O)NCC(F)(F)F)c1[N+](=O)[O-] + O | nitration of the aromatic ring with nitric acid | -104 | -96 |
| Cc1cccc(C(=O)NCC(F)(F)F)c1 + ClCl ⇌ Cc1cccc(C(=O)NC(Cl)C(F)(F)F)c1 + Cl | chlorination of a saturated carbon | -109 | -105 |
| Cc1cccc(C(=O)NCC(F)(F)F)c1 + C ⇌ CC(F)(F)F + CNC(=O)c1cccc(C)c1 | exchange of groups with methane | 4 | -6 |
| Cc1cccc(C(=O)NCC(F)(F)F)c1 + O ⇌ Cc1cccc(C(=O)O)c1 + NCC(F)(F)F | hydrolysis of the C(=O)-N bond | 11 | 4 |
| Cc1cccc(C(=O)NCC(F)(F)F)c1 + C ⇌ CCNC(=O)c1cccc(C)c1 + FC(F)F | exchange of groups with methane | 30 | 21 |
| Cc1cccc(C(=O)NCC(F)(F)F)c1 + ClCl ⇌ Cc1cc(Cl)cc(C(=O)NCC(F)(F)F)c1 + Cl | chlorination of the aromatic ring | -121 | -118 |
| Cc1cccc(C(=O)NCC(F)(F)F)c1 + ClCl ⇌ O=C(NCC(F)(F)F)c1cccc(CCl)c1 + Cl | chlorination of a saturated carbon | -112 | -107 |
| Cc1cccc(C(=O)NCC(F)(F)F)c1 + O[N+](=O)[O-] ⇌ Cc1ccc([N+](=O)[O-])c(C(=O)NCC(F)(F)F)c1 + O | nitration of the aromatic ring with nitric acid | -106 | -99 |
| CC#CCC(=O)OCc1ccncc1 + [H][H] ⇌ CC=CCC(=O)OCc1ccncc1 | hydrogenation of the C#C bond to C=C | -170 | -129 |
| CC#CCC(=O)OCc1ccncc1 + O[N+](=O)[O-] ⇌ CC#CCC(=O)OCc1ccnc([N+](=O)[O-])c1 + O | nitration of the aromatic ring with nitric acid | -128 | -118 |
| CC#CCC(=O)OCc1ccncc1 + ClCl ⇌ CC#CC(Cl)C(=O)OCc1ccncc1 + Cl | chlorination of a saturated carbon | -97 | -93 |
| CC#CCC(=O)OCc1ccncc1 + O[N+](=O)[O-] ⇌ CC#CCC(=O)OCc1ccncc1[N+](=O)[O-] + O | nitration of the aromatic ring with nitric acid | -116 | -106 |
| CC#CCC(=O)OCc1ccncc1 + C ⇌ CC#CCC(=O)OC + Cc1ccncc1 | exchange of groups with methane | 12 | -2 |
| CC#CCC(=O)OCc1ccncc1 + ClCl ⇌ CC#CCC(=O)OCc1ccncc1Cl + Cl | chlorination of the aromatic ring | -122 | -119 |
| CC#CCC(=O)OCc1ccncc1 + O ⇌ CC#CCC(=O)O + OCc1ccncc1 | hydrolysis of the C(=O)-O bond | 16 | 6 |
| CC#CCC(=O)OCc1ccncc1 + ClCl ⇌ O=C(CC#CCCl)OCc1ccncc1 + Cl | chlorination of a saturated carbon | -103 | -98 |
| C=CC=CC=Cc1ccc(C#N)cc1 + C ⇌ C=CC=CC=C + Cc1ccc(C#N)cc1 | exchange of groups with methane | 33 | 22 |
| C=CC=CC=Cc1ccc(C#N)cc1 + O[N+](=O)[O-] ⇌ C=CC=CC=Cc1ccc(C#N)c([N+](=O)[O-])c1 + O | nitration of the aromatic ring with nitric acid | -100 | -92 |
| C=CC=CC=Cc1ccc(C#N)cc1 + ClCl ⇌ C=CC=CC=Cc1ccc(C#N)c(Cl)c1 + Cl | chlorination of the aromatic ring | -115 | -112 |
| C=CC=CC=Cc1ccc(C#N)cc1 + Br ⇌ C=CC(Br)CC=Cc1ccc(C#N)cc1 | addition of hydrogen bromide to the C=C bond | -30 | 16 |
| C=CC=CC=Cc1ccc(C#N)cc1 + BrBr ⇌ C=CC(Br)C(Br)C=Cc1ccc(C#N)cc1 | addition of bromine to the C=C bond | -76 | -27 |
| C=CC=CC=Cc1ccc(C#N)cc1 + Cl ⇌ N#Cc1ccc(C=CC=CCCCl)cc1 | addition of hydrogen chloride to the C=C bond | -40 | 4 |
| C=CC=CC=Cc1ccc(C#N)cc1 + O ⇌ C=CC(O)CC=Cc1ccc(C#N)cc1 | addition of water to the C=C bond | -2 | 45 |
| C=CC=CC=Cc1ccc(C#N)cc1 + C=C ⇌ C=CC1C=CC(c2ccc(C#N)cc2)CC1 | Diels-Alder reaction with ethylene | -130 | -70 |
| CC(C)(C)c1ccc(C(F)(F)F)nc1 + C ⇌ CC + CC(C)c1ccc(C(F)(F)F)nc1 | exchange of groups with methane | 16 | 9 |
| CC(C)(C)c1ccc(C(F)(F)F)nc1 + ClCl ⇌ CC(C)(C)c1cnc(C(F)(F)F)cc1Cl + Cl | chlorination of the aromatic ring | -106 | -102 |
| CC(C)(C)c1ccc(C(F)(F)F)nc1 + ClCl ⇌ CC(C)(C)c1ccc(C(F)(F)F)nc1Cl + Cl | chlorination of the aromatic ring | -112 | -107 |
| CC(C)(C)c1ccc(C(F)(F)F)nc1 + C ⇌ CC(C)C + Cc1ccc(C(F)(F)F)nc1 | exchange of groups with methane | 13 | 1 |
| CC(C)(C)c1ccc(C(F)(F)F)nc1 + O[N+](=O)[O-] ⇌ CC(C)(C)c1ccc(C(F)(F)F)nc1[N+](=O)[O-] + O | nitration of the aromatic ring with nitric acid | -94 | -87 |
| CC(C)(C)c1ccc(C(F)(F)F)nc1 + ClCl ⇌ CC(C)(CCl)c1ccc(C(F)(F)F)nc1 + Cl | chlorination of a saturated carbon | -117 | -113 |
| CC(C)(C)c1ccc(C(F)(F)F)nc1 + O[N+](=O)[O-] ⇌ CC(C)(C)c1cnc(C(F)(F)F)cc1[N+](=O)[O-] + O | nitration of the aromatic ring with nitric acid | -87 | -80 |
| C#CCC(O)NC(C)=O + O ⇌ C#CCC(N)O + CC(=O)O | hydrolysis of the C(=O)-N bond | 17 | 12 |
| C#CCC(O)NC(C)=O + ClCl ⇌ C#CCC(O)NC(=O)CCl + Cl | chlorination of a saturated carbon | -109 | -105 |
| C#CCC(O)NC(C)=O + [H][H] ⇌ C=CCC(O)NC(C)=O | hydrogenation of the C#C bond to C=C | -162 | -125 |
| C#CCC(O)NC(C)=O ⇌ C#CCC(=O)NC(C)=O + [H][H] | loss of hydrogen from the alcohol | 41 | 6 |
| C#CCC(O)NC(C)=O ⇌ C#CC=CNC(C)=O + O | loss of water | 34 | -14 |
| C#CCC(O)NC(C)=O + C ⇌ C#CCC(O)NC=O + CC | exchange of groups with methane | 38 | 36 |
| C#CCC(O)NC(C)=O + ClCl ⇌ C#CCC(O)(Cl)NC(C)=O + Cl | chlorination of a saturated carbon | -138 | -134 |
| OC(S)c1ccc(C(F)(F)F)cc1 + ClCl ⇌ OC(S)c1ccc(C(F)(F)F)c(Cl)c1 + Cl | chlorination of the aromatic ring | -109 | -105 |
| OC(S)c1ccc(C(F)(F)F)cc1 + C ⇌ Cc1ccc(C(O)S)cc1 + FC(F)F | exchange of groups with methane | 23 | 12 |
| OC(S)c1ccc(C(F)(F)F)cc1 ⇌ O=C(S)c1ccc(C(F)(F)F)cc1 + [H][H] | loss of hydrogen from the alcohol | 36 | 0 |
| OC(S)c1ccc(C(F)(F)F)cc1 + C ⇌ Cc1ccc(C(F)(F)F)cc1 + OCS | exchange of groups with methane | 19 | 6 |
| OC(S)c1ccc(C(F)(F)F)cc1 + ClCl ⇌ OC(S)c1ccc(C(F)(F)F)cc1Cl + Cl | chlorination of the aromatic ring | -118 | -115 |
| OC(S)c1ccc(C(F)(F)F)cc1 + O[N+](=O)[O-] ⇌ O=[N+]([O-])c1cc(C(O)S)ccc1C(F)(F)F + O | nitration of the aromatic ring with nitric acid | -92 | -84 |
| OC(S)c1ccc(C(F)(F)F)cc1 + O[N+](=O)[O-] ⇌ O=[N+]([O-])c1cc(C(F)(F)F)ccc1C(O)S + O | nitration of the aromatic ring with nitric acid | -107 | -99 |
| OC(S)c1ccc(C(F)(F)F)cc1 + ClCl ⇌ OC(S)(Cl)c1ccc(C(F)(F)F)cc1 + Cl | chlorination of a saturated carbon | -124 | -120 |
| NCC(N)C(=O)OCC(=O)O + ClCl ⇌ NCC(N)(Cl)C(=O)OCC(=O)O + Cl | chlorination of a saturated carbon | -137 | -133 |
| NCC(N)C(=O)OCC(=O)O + CN ⇌ CNC(=O)COC(=O)C(N)CN + O | condensation of the acid with methylamine | -55 | -48 |
| NCC(N)C(=O)OCC(=O)O + CO ⇌ COC(=O)COC(=O)C(N)CN + O | esterification with methanol | -25 | -19 |
| NCC(N)C(=O)OCC(=O)O + O ⇌ NCC(N)C(=O)O + O=C(O)CO | hydrolysis of the C(=O)-O bond | -3 | -9 |
| NCC(N)C(=O)OCC(=O)O + C ⇌ CC(=O)O + COC(=O)C(N)CN | exchange of groups with methane | 5 | -10 |
| NCC(N)C(=O)OCC(=O)O + C ⇌ CCN + NCC(=O)OCC(=O)O | exchange of groups with methane | 24 | 11 |
| NCC(N)C(=O)OCC(=O)O + ClCl ⇌ NCC(N)C(=O)OC(Cl)C(=O)O + Cl | chlorination of a saturated carbon | -112 | -106 |
| NCC(N)C(=O)OCC(=O)O ⇌ COC(=O)C(N)CN + O=C=O | loss of carbon dioxide | -33 | -81 |